# Computed bond dissociation enthalpy by substituent (isolated molecules, 298.15 K, from a machine-learned potential, ±1.9 kJ/mol)

{"substituent": "tert-butyl", "molecule": "CC(C)(C)c1cscc1C=O", "product": "CC(C)(C)c1[c]scc1C=O + [H]", "bond_dissociation_enthalpy_kj_per_mol": 488}
{"substituent": "acetyl", "molecule": "CC(=O)c1cscc1C=O", "product": "CC(=O)c1[c]scc1C=O + [H]", "bond_dissociation_enthalpy_kj_per_mol": 490}
{"substituent": "methylthio", "molecule": "CSc1cscc1C=O", "product": "CSc1[c]scc1C=O + [H]", "bond_dissociation_enthalpy_kj_per_mol": 491}
{"substituent": "cyclopropyl", "molecule": "O=Cc1cscc1C1CC1", "product": "O=Cc1cs[c]c1C1CC1 + [H]", "bond_dissociation_enthalpy_kj_per_mol": 492}
{"substituent": "vinyl", "molecule": "C=Cc1cscc1C=O", "product": "C=Cc1[c]scc1C=O + [H]", "bond_dissociation_enthalpy_kj_per_mol": 492}
{"substituent": "methyl", "molecule": "Cc1cscc1C=O", "product": "Cc1[c]scc1C=O + [H]", "bond_dissociation_enthalpy_kj_per_mol": 493}
{"substituent": "hydroxymethyl", "molecule": "O=Cc1cscc1CO", "product": "O=Cc1cs[c]c1CO + [H]", "bond_dissociation_enthalpy_kj_per_mol": 495}
{"substituent": "formyl", "molecule": "O=Cc1cscc1C=O", "product": "O=Cc1[c]scc1C=O + [H]", "bond_dissociation_enthalpy_kj_per_mol": 495}
{"substituent": "benzyl", "molecule": "O=Cc1cscc1Cc1ccccc1", "product": "O=Cc1cs[c]c1Cc1ccccc1 + [H]", "bond_dissociation_enthalpy_kj_per_mol": 495}
{"substituent": "methoxy", "molecule": "COc1cscc1C=O", "product": "COc1[c]scc1C=O + [H]", "bond_dissociation_enthalpy_kj_per_mol": 496}
{"substituent": "methoxycarbonyl", "molecule": "COC(=O)c1cscc1C=O", "product": "COC(=O)c1[c]scc1C=O + [H]", "bond_dissociation_enthalpy_kj_per_mol": 497}
{"substituent": "acetoxy", "molecule": "CC(=O)Oc1cscc1C=O", "product": "CC(=O)Oc1[c]scc1C=O + [H]", "bond_dissociation_enthalpy_kj_per_mol": 497}
{"substituent": "amino", "molecule": "Nc1cscc1C=O", "product": "Nc1[c]scc1C=O + [H]", "bond_dissociation_enthalpy_kj_per_mol": 498}
{"substituent": "trifluoromethyl", "molecule": "O=Cc1cscc1C(F)(F)F", "product": "O=Cc1cs[c]c1C(F)(F)F + [H]", "bond_dissociation_enthalpy_kj_per_mol": 500}
{"substituent": "bromo", "molecule": "O=Cc1cscc1Br", "product": "O=Cc1cs[c]c1Br + [H]", "bond_dissociation_enthalpy_kj_per_mol": 500}
{"substituent": "cyano", "molecule": "N#Cc1cscc1C=O", "product": "N#Cc1[c]scc1C=O + [H]", "bond_dissociation_enthalpy_kj_per_mol": 500}
{"substituent": "carbamoyl", "molecule": "NC(=O)c1cscc1C=O", "product": "NC(=O)c1[c]scc1C=O + [H]", "bond_dissociation_enthalpy_kj_per_mol": 502}
{"substituent": "hydroxy", "molecule": "O=Cc1cscc1O", "product": "O=Cc1cs[c]c1O + [H]", "bond_dissociation_enthalpy_kj_per_mol": 503}
{"substituent": "methylsulfonyl", "molecule": "CS(=O)(=O)c1cscc1C=O", "product": "CS(=O)(=O)c1[c]scc1C=O + [H]", "bond_dissociation_enthalpy_kj_per_mol": 503}
{"substituent": "nitro", "molecule": "O=Cc1cscc1[N+](=O)[O-]", "product": "O=Cc1cs[c]c1[N+](=O)[O-] + [H]", "bond_dissociation_enthalpy_kj_per_mol": 504}